Geometry and vibrations, calculated (gas phase, Å, at the energy minimum)

OC[C@@]1(NC/C=N/O)CC[C@H](OC(F)(F)F)[C@H]1NCn1cnnn1, C11H18F3N7O3:

42
OC[C@@]1(NC/C=N/O)CC[C@H](OC(F)(F)F)[C@H]1NCn1cnnn1
H 1.620 2.252 1.154
H -0.169 0.881 -1.368
H 1.978 1.404 -0.344
H -1.947 2.615 0.070
H -0.496 -2.754 -1.204
H 2.650 0.542 2.469
C 0.214 0.641 0.617
C 1.621 1.271 0.679
C 2.502 0.258 1.429
C -1.184 -2.390 -0.442
O -1.034 3.011 -4.063
F 4.064 -2.140 2.381
H 3.487 0.163 0.979
H -1.799 -3.216 -0.095
H 0.105 0.583 2.774
C -2.120 -1.051 -2.416
C -1.014 2.482 -0.484
N -0.780 2.337 -2.865
H -1.090 -1.578 1.409
H -2.223 0.311 1.222
N -0.469 -1.856 0.660
N -3.637 -0.027 -1.345
O -1.756 0.270 2.068
H 0.919 -0.973 -0.599
O 2.547 -2.130 0.751
N -3.052 -0.798 -0.484
C 1.755 -1.081 1.343
N -0.624 1.081 -0.485
H -0.749 2.381 -4.728
C -0.509 0.919 1.937
H -0.624 2.003 2.045
C 0.554 -0.857 0.429
H -0.271 3.135 -0.005
N -2.091 -1.455 -1.143
H -1.729 3.945 -2.016
N -3.080 -0.165 -2.570
C 3.248 -2.875 1.611
F 3.984 -3.728 0.921
C -1.220 2.996 -1.872
F 2.470 -3.572 2.445
H -1.457 -1.411 -3.181
H 1.407 -1.426 2.315

Vibrational wavenumbers, cm⁻¹: 12, 23, 28, 40, 52, 59, 71, 83, 100, 114, 128, 140, 153, 182, 197, 212, 244, 254, 284, 284, 300, 323, 342, 362, 368, 385, 418, 441, 477, 488, 533, 557, 567, 581, 627, 640, 653, 658, 687, 705, 718, 735, 757, 782, 812, 855, 859, 878, 890, 944, 962, 975, 989, 996, 999, 1029, 1036, 1041, 1057, 1084, 1100, 1102, 1113, 1124, 1136, 1169, 1172, 1181, 1189, 1195, 1217, 1230, 1235, 1244, 1261, 1276, 1281, 1285, 1290, 1300, 1318, 1326, 1340, 1346, 1352, 1364, 1384, 1397, 1410, 1431, 1441, 1446, 1455, 1483, 1490, 1505, 1509, 1520, 1524, 1528, 1567, 1713, 2966, 3009, 3012, 3039, 3044, 3076, 3078, 3078, 3089, 3095, 3131, 3138, 3139, 3284, 3506, 3529, 3717, 3847
Zero-point energy: 866.7 kJ/mol
Entropy at 298.15 K (vibrations below 60 cm^-1 counted as 60): 668.9 J/(mol K)
Rotational constants (GHz): 0.395, 0.139, 0.128

OC[C@@]1(NNC#Cc2cnccn2)C[C@@H]2CCCO[C@@H]2C1, C15H20N4O2:

41
OC[C@@]1(NNC#Cc2cnccn2)C[C@@H]2CCCO[C@@H]2C1
C 0.886 -1.346 1.721
H 2.554 0.982 -3.550
C 2.196 -1.279 -1.695
H 2.417 -2.043 -2.441
H -1.013 -0.604 1.111
C -1.799 1.789 4.004
H 1.332 -2.269 2.115
H -1.579 1.095 4.805
C -2.641 2.871 4.215
H 1.612 0.861 -0.672
H 1.012 -0.553 2.454
H -0.805 -0.322 -1.096
O 2.304 0.305 -4.188
C -0.580 -1.562 1.401
H 0.428 2.682 -2.218
H 0.239 0.427 -4.017
H 0.937 -1.190 -4.183
C -2.359 3.506 2.064
H -3.093 3.047 5.181
C 1.607 -1.926 -0.457
C -0.386 2.082 -0.519
H -0.453 -3.580 0.677
H 3.115 -0.734 -1.488
N -2.927 3.740 3.240
C -0.905 2.210 0.569
C -0.237 -1.021 -1.706
N 1.358 0.979 -1.649
C 1.077 -0.214 -3.719
N 0.216 1.845 -1.697
N -1.220 1.546 2.828
C -0.728 -2.595 0.290
H -1.102 -1.887 2.302
H -0.880 -1.300 -2.543
H 2.161 -2.808 -0.113
C 0.179 -2.258 -0.889
H 0.239 -3.122 -1.557
H -1.766 -2.663 -0.042
C -1.502 2.415 1.846
H -2.576 4.194 1.258
C 1.070 -0.363 -2.208
O 1.614 -0.937 0.568

Vibrational wavenumbers, cm⁻¹: 20, 27, 46, 61, 80, 92, 104, 132, 154, 193, 231, 234, 268, 291, 303, 351, 361, 365, 405, 409, 420, 422, 457, 493, 498, 502, 530, 534, 552, 614, 633, 679, 717, 729, 768, 776, 804, 844, 851, 858, 859, 877, 886, 914, 940, 952, 968, 986, 987, 1004, 1026, 1028, 1040, 1057, 1082, 1085, 1095, 1106, 1124, 1138, 1149, 1172, 1174, 1180, 1204, 1206, 1232, 1255, 1262, 1293, 1300, 1312, 1318, 1323, 1345, 1356, 1362, 1362, 1368, 1382, 1385, 1402, 1414, 1430, 1435, 1455, 1477, 1481, 1494, 1498, 1506, 1507, 1517, 1553, 1565, 1614, 2290, 2979, 3001, 3005, 3019, 3035, 3052, 3056, 3066, 3070, 3085, 3103, 3116, 3117, 3119, 3176, 3185, 3198, 3479, 3575, 3764
Zero-point energy: 907.6 kJ/mol
Entropy at 298.15 K (vibrations below 60 cm^-1 counted as 60): 581.2 J/(mol K)
Rotational constants (GHz): 0.562, 0.188, 0.154

OC[C@@]1(NNC#Cc2cnccn2)C[C@H]2CCCO[C@@H]2C1, C15H20N4O2:

41
OC[C@@]1(NNC#Cc2cnccn2)C[C@H]2CCCO[C@@H]2C1
H -5.078 -1.970 0.006
H -2.936 0.436 2.238
C 2.647 0.364 -0.402
C -0.306 0.929 1.439
C 4.048 -0.569 -2.426
C 0.272 1.169 2.828
C -0.721 -0.553 1.286
N 4.050 -1.297 -4.708
H 2.344 -0.640 -3.750
C -2.039 -0.484 0.532
H -1.554 2.211 0.201
C 3.306 -0.068 -1.319
H 5.904 -1.898 -5.401
H 0.060 -1.121 0.782
C 3.404 -0.827 -3.649
H 0.707 2.301 0.338
H -1.721 2.548 1.930
H -5.709 0.451 0.082
H -5.085 -0.137 1.633
H 2.460 1.327 1.333
H -4.160 -1.001 -1.141
N 5.361 -0.789 -2.274
C 6.000 -1.261 -3.345
C -4.823 0.074 0.587
N 0.644 1.288 0.378
H -3.160 -1.980 1.578
H -1.835 -0.196 -0.505
N 1.940 0.776 0.663
C -4.311 -1.198 -0.078
H 1.119 2.686 3.729
C -2.992 -1.663 0.544
O 0.895 2.451 2.827
C 5.359 -1.514 -4.549
H -0.535 1.122 3.563
H 7.061 -1.442 -3.235
H -0.879 -1.001 2.272
H 1.002 0.391 3.063
C -1.590 1.758 1.193
H -2.589 -2.520 0.003
O -3.871 1.131 0.554
C -2.691 0.716 1.199

Vibrational wavenumbers, cm⁻¹: 14, 19, 27, 46, 74, 92, 112, 126, 158, 197, 214, 240, 255, 272, 286, 323, 330, 349, 364, 394, 413, 431, 434, 468, 484, 507, 533, 535, 548, 569, 610, 633, 667, 685, 768, 783, 809, 828, 857, 867, 882, 894, 910, 918, 950, 953, 974, 986, 1000, 1022, 1026, 1046, 1066, 1072, 1082, 1090, 1107, 1121, 1145, 1153, 1166, 1175, 1176, 1198, 1204, 1208, 1230, 1245, 1250, 1277, 1298, 1303, 1312, 1315, 1334, 1344, 1350, 1366, 1375, 1379, 1397, 1419, 1424, 1429, 1436, 1453, 1483, 1489, 1495, 1500, 1505, 1508, 1523, 1538, 1565, 1614, 2306, 2920, 2978, 3012, 3015, 3019, 3031, 3039, 3057, 3062, 3079, 3090, 3112, 3112, 3119, 3177, 3185, 3196, 3477, 3519, 3862
Zero-point energy: 905.4 kJ/mol
Entropy at 298.15 K (vibrations below 60 cm^-1 counted as 60): 590.6 J/(mol K)
Rotational constants (GHz): 0.520, 0.120, 0.103

OC[C@@]1(NO)CC[C@@H]2NCCC[C@@]2(CNc2ccon2)C1, C14H24N4O3:

45
OC[C@@]1(NO)CC[C@@H]2NCCC[C@@]2(CNc2ccon2)C1
C 1.643 -1.727 3.016
H 2.043 1.581 -3.157
C 1.771 2.189 -2.288
C -2.024 -0.770 -1.598
H -4.085 -0.839 1.189
H 0.208 -2.226 -1.225
C -1.220 0.602 0.292
H -3.884 0.534 0.111
H 0.969 2.872 -2.578
N -2.200 0.039 1.204
H 1.584 2.599 0.496
O 2.906 2.925 -1.831
C 0.753 2.097 0.005
H 3.629 1.786 -0.499
C 0.693 -1.906 1.960
C -0.069 1.295 1.007
C -0.144 -1.709 -0.327
H 2.811 -0.020 -1.552
C -3.398 -0.374 0.482
H 0.115 2.878 -0.420
H -0.929 -2.327 0.099
N 0.934 -1.696 0.639
N 2.356 0.359 -0.723
H 0.623 -0.310 -2.489
C 0.174 0.393 -1.777
H -1.806 -0.748 1.713
H -0.492 1.970 1.751
H -2.871 -2.303 -0.316
H 2.660 -1.390 2.937
H 1.217 -2.137 5.160
H -1.770 -1.498 -2.375
H -0.456 1.062 -2.372
H 1.693 -1.065 0.409
C -3.132 -1.314 -0.695
H -2.397 0.121 -2.112
H -1.754 1.401 -0.247
O -0.295 -2.456 3.815
C 0.955 -2.089 4.118
H 3.235 3.470 -2.547
C -0.755 -0.370 -0.813
O 3.383 1.009 0.022
H -4.047 -1.439 -1.279
N -0.467 -2.328 2.422
H 0.558 0.586 1.543
C 1.282 1.269 -1.168

Vibrational wavenumbers, cm⁻¹: 34, 59, 67, 90, 95, 116, 140, 168, 196, 219, 231, 241, 260, 277, 282, 309, 317, 325, 338, 363, 380, 404, 414, 435, 469, 484, 529, 544, 574, 590, 618, 622, 656, 676, 712, 721, 748, 771, 793, 824, 838, 861, 880, 885, 890, 903, 907, 919, 937, 943, 977, 991, 1009, 1020, 1031, 1033, 1045, 1064, 1075, 1079, 1089, 1108, 1142, 1145, 1163, 1165, 1173, 1179, 1197, 1207, 1228, 1232, 1243, 1256, 1288, 1307, 1316, 1320, 1337, 1348, 1356, 1365, 1370, 1381, 1384, 1390, 1396, 1410, 1415, 1435, 1443, 1453, 1470, 1484, 1487, 1492, 1494, 1499, 1503, 1507, 1520, 1525, 1529, 1604, 1645, 2940, 2990, 2999, 3005, 3008, 3012, 3026, 3035, 3037, 3049, 3057, 3066, 3079, 3092, 3117, 3129, 3140, 3262, 3284, 3431, 3456, 3466, 3686, 3861
Zero-point energy: 1032.4 kJ/mol
Entropy at 298.15 K (vibrations below 60 cm^-1 counted as 60): 578.3 J/(mol K)
Rotational constants (GHz): 0.425, 0.268, 0.195

OC[C@@]1(NO)CC[C@H]2NCCC[C@@]2(CNc2ccon2)C1, C14H24N4O3:

45
OC[C@@]1(NO)CC[C@H]2NCCC[C@@]2(CNc2ccon2)C1
C 1.118 0.816 2.793
H -1.340 -0.642 -1.212
H 1.862 0.761 3.588
H -0.267 2.992 -1.545
H 4.170 -5.283 -0.253
C 0.231 0.089 0.092
H -4.416 1.789 -1.200
H -0.069 -0.868 3.427
N 0.810 -2.202 -0.686
H -2.673 2.558 -2.433
H 0.463 3.490 0.764
H -0.858 -1.464 1.109
C 2.869 -3.492 -0.014
C -2.900 1.275 -0.128
C 1.716 -3.235 -0.815
C -0.744 0.267 -1.086
N 1.532 -4.171 -1.717
H -1.307 0.154 1.610
H 1.573 1.690 -0.414
N -2.153 1.685 -2.444
H -0.744 2.408 1.415
O -3.960 2.163 -0.442
H 2.077 -0.996 0.403
C -0.459 -0.477 1.342
O 2.563 -5.098 -1.512
H 1.261 -1.295 2.372
H 0.157 -2.209 -1.456
H -2.623 1.495 0.900
H -1.634 3.565 -0.592
C 1.329 -0.877 -0.378
H 1.837 -0.431 -1.244
C -0.924 2.743 -0.707
H -2.874 0.309 -3.547
C 0.915 1.437 0.425
C 3.331 -4.661 -0.510
H 2.615 0.885 1.416
H -3.239 0.239 -0.174
H -0.148 0.388 -1.997
C 0.482 -0.546 2.542
O -3.183 0.711 -2.733
C -1.691 1.471 -1.063
C -0.092 2.576 0.556
H 3.272 -2.916 0.799
N 1.766 1.395 1.617
H 0.350 1.514 3.134

Vibrational wavenumbers, cm⁻¹: 17, 34, 47, 74, 93, 116, 130, 148, 159, 188, 213, 241, 253, 284, 294, 302, 311, 328, 344, 360, 370, 389, 416, 438, 471, 484, 491, 534, 546, 571, 587, 635, 666, 693, 714, 733, 753, 764, 778, 795, 836, 862, 873, 882, 884, 895, 908, 913, 930, 940, 957, 985, 996, 1007, 1016, 1021, 1053, 1056, 1071, 1085, 1088, 1099, 1118, 1131, 1149, 1169, 1171, 1181, 1202, 1220, 1225, 1236, 1249, 1284, 1294, 1301, 1314, 1333, 1339, 1343, 1351, 1358, 1364, 1374, 1382, 1391, 1395, 1402, 1404, 1411, 1425, 1437, 1482, 1486, 1491, 1494, 1501, 1502, 1505, 1512, 1514, 1516, 1523, 1533, 1642, 2975, 3003, 3006, 3025, 3028, 3035, 3051, 3052, 3054, 3059, 3074, 3076, 3090, 3098, 3103, 3110, 3127, 3265, 3288, 3466, 3532, 3568, 3822, 3845
Zero-point energy: 1031.9 kJ/mol
Entropy at 298.15 K (vibrations below 60 cm^-1 counted as 60): 589.8 J/(mol K)
Rotational constants (GHz): 0.473, 0.183, 0.147

OC[C@]1(O)CC[C@H](C(F)(F)F)CC1, C8H13F3O2:

26
OC[C@]1(O)CC[C@H](C(F)(F)F)CC1
F -0.543 1.602 3.458
C -1.007 0.577 2.731
F -2.318 0.479 2.989
H 1.143 1.785 1.547
C 0.756 0.930 0.994
H 0.428 -0.340 -3.255
C 1.221 -1.282 -1.176
H -0.881 -1.325 0.779
F -0.431 -0.535 3.214
C 0.439 0.011 -1.357
H 1.134 -1.661 -0.155
H 0.565 2.056 -0.834
O 0.689 -2.223 -2.104
C -0.739 0.766 1.260
H 1.282 -2.973 -2.156
H -1.253 1.691 0.986
C -1.046 -0.172 -1.044
C -1.321 -0.385 0.441
H -1.437 -1.006 -1.625
O 0.598 0.433 -2.706
H 1.282 0.049 1.366
H -1.554 0.733 -1.386
H -2.394 -0.460 0.611
C 1.021 1.123 -0.496
H 2.272 -1.077 -1.392
H 2.091 1.205 -0.689

Vibrational wavenumbers, cm⁻¹: 56, 61, 111, 166, 186, 210, 237, 247, 283, 311, 327, 387, 392, 422, 451, 460, 483, 532, 565, 576, 581, 710, 745, 803, 824, 904, 933, 954, 986, 999, 1007, 1052, 1077, 1113, 1115, 1142, 1158, 1172, 1201, 1209, 1237, 1247, 1278, 1293, 1316, 1327, 1334, 1359, 1374, 1385, 1386, 1422, 1434, 1462, 1489, 1500, 1504, 1515, 1523, 3026, 3041, 3042, 3046, 3050, 3055, 3078, 3091, 3101, 3104, 3107, 3796, 3871
Zero-point energy: 561.9 kJ/mol
Entropy at 298.15 K (vibrations below 60 cm^-1 counted as 60): 458.4 J/(mol K)
Rotational constants (GHz): 1.650, 0.421, 0.403